Conformers, calculated (isolated molecules, atoms numbered as in the SMILES, hydrogens last, ±0.4 kJ/mol)

C=CC/C(O)=C/S

| conformer | shape | ΔE (kJ/mol) |
| --- | --- | --- |
| 1 | C1-C2-C3-C4 118°; C2-C3-C4-O5 169°; C3-C4-O5-H13 178°; C4-C6-S7-H15 -99° | 0.0 |
| 2 | C1-C2-C3-C4 122°; C2-C3-C4-O5 63°; C3-C4-O5-H13 -179°; C4-C6-S7-H15 99° | 0.3 |
| 3 | C1-C2-C3-C4 -121°; C2-C3-C4-O5 66°; C3-C4-O5-H13 -179°; C4-C6-S7-H15 99° | 1.7 |
| 4 | C1-C2-C3-C4 6°; C2-C3-C4-O5 73°; C3-C4-O5-H13 -179°; C4-C6-S7-H15 99° | 3.1 |
| 5 | C1-C2-C3-C4 -109°; C2-C3-C4-O5 55°; C3-C4-O5-H13 -19°; C4-C6-S7-H15 -1° | 9.6 |

C=CC/C(O)=C/c1ccc(N)cc1

| conformer | shape | ΔE (kJ/mol) |
| --- | --- | --- |
| 1 | C1-C2-C3-C4 108°; C2-C3-C4-O5 -54°; C3-C4-O5-H19 17°; C4-C6-C7-C8 -5°; C9-C10-N11-H23 27° | 0.0 |
| 2 | C1-C2-C3-C4 118°; C2-C3-C4-O5 169°; C3-C4-O5-H19 172°; C4-C6-C7-C8 136°; C9-C10-N11-H23 -156° | 0.6 |
| 3 | C1-C2-C3-C4 124°; C2-C3-C4-O5 64°; C3-C4-O5-H19 -172°; C4-C6-C7-C8 44°; C9-C10-N11-H23 -156° | 1.4 |
| 4 | C1-C2-C3-C4 -118°; C2-C3-C4-O5 68°; C3-C4-O5-H19 -172°; C4-C6-C7-C8 44°; C9-C10-N11-H23 -157° | 2.7 |
| 5 | C1-C2-C3-C4 8°; C2-C3-C4-O5 73°; C3-C4-O5-H19 174°; C4-C6-C7-C8 136°; C9-C10-N11-H23 -157° | 4.1 |

C=CC/C(O)=C\c1ccc(N)cc1

| conformer | shape | ΔE (kJ/mol) |
| --- | --- | --- |
| 1 | C1-C2-C3-C4 -129°; C2-C3-C4-O5 -72°; C3-C4-O5-H19 177°; C4-C6-C7-C8 139°; C9-C10-N11-H23 -27° | 0.0 |
| 2 | C1-C2-C3-C4 7°; C2-C3-C4-O5 79°; C3-C4-O5-H19 -178°; C4-C6-C7-C8 38°; C9-C10-N11-H23 -28° | 0.6 |
| 3 | C1-C2-C3-C4 109°; C2-C3-C4-O5 -50°; C3-C4-O5-H19 18°; C4-C6-C7-C8 -138°; C9-C10-N11-H23 27° | 1.5 |
| 4 | C1-C2-C3-C4 11°; C2-C3-C4-O5 71°; C3-C4-O5-H19 -16°; C4-C6-C7-C8 42°; C9-C10-N11-H23 155° | 2.5 |
| 5 | C1-C2-C3-C4 -112°; C2-C3-C4-O5 61°; C3-C4-O5-H19 -19°; C4-C6-C7-C8 49°; C9-C10-N11-H23 -28° | 2.9 |

C=CC/C=C(/O)CBr

| conformer | shape | ΔE (kJ/mol) |
| --- | --- | --- |
| 1 | C1-C2-C3-C4 -9°; C2-C3-C4-C5 96°; C4-C5-O6-H15 -152°; C4-C5-C7-Br8 125° | 0.0 |
| 2 | C1-C2-C3-C4 -10°; C2-C3-C4-C5 97°; C4-C5-O6-H15 -6°; C4-C5-C7-Br8 99° | 0.6 |
| 3 | C1-C2-C3-C4 -12°; C2-C3-C4-C5 101°; C4-C5-O6-H15 151°; C4-C5-C7-Br8 -124° | 0.7 |
| 4 | C1-C2-C3-C4 117°; C2-C3-C4-C5 111°; C4-C5-O6-H15 -150°; C4-C5-C7-Br8 124° | 2.0 |
| 5 | C1-C2-C3-C4 -118°; C2-C3-C4-C5 -114°; C4-C5-O6-H15 6°; C4-C5-C7-Br8 -98° | 2.3 |

C=CC/C=C(\O)CN(C)C

| conformer | shape | ΔE (kJ/mol) |
| --- | --- | --- |
| 1 | C1-C2-C3-C4 -117°; C2-C3-C4-C5 -112°; C4-C5-O6-H17 -165°; C4-C5-C7-N8 140°; C5-C7-N8-C9 165°; hydrogen bond O6-H···N8 2.08 Å | 0.0 |
| 2 | C1-C2-C3-C4 -9°; C2-C3-C4-C5 122°; C4-C5-O6-H17 -165°; C4-C5-C7-N8 140°; C5-C7-N8-C9 165°; hydrogen bond O6-H···N8 2.08 Å | 0.1 |
| 3 | C1-C2-C3-C4 -8°; C2-C3-C4-C5 115°; C4-C5-O6-H17 166°; C4-C5-C7-N8 -140°; C5-C7-N8-C9 71°; hydrogen bond O6-H···N8 2.09 Å | 0.9 |
| 4 | C1-C2-C3-C4 120°; C2-C3-C4-C5 -119°; C4-C5-O6-H17 165°; C4-C5-C7-N8 -139°; C5-C7-N8-C9 71°; hydrogen bond O6-H···N8 2.08 Å | 2.0 |
| 5 | C1-C2-C3-C4 119°; C2-C3-C4-C5 -116°; C4-C5-O6-H17 -166°; C4-C5-C7-N8 140°; C5-C7-N8-C9 165°; hydrogen bond O6-H···N8 2.09 Å | 2.6 |

C=CC/C=C(/O)COC

| conformer | shape | ΔE (kJ/mol) |
| --- | --- | --- |
| 1 | C1-C2-C3-C4 -10°; C2-C3-C4-C5 108°; C4-C5-O6-H16 166°; C4-C5-C7-O8 -140°; C5-C7-O8-C9 72°; hydrogen bond O6-H···O8 2.11 Å | 0.0 |
| 2 | C1-C2-C3-C4 118°; C2-C3-C4-C5 110°; C4-C5-O6-H16 -167°; C4-C5-C7-O8 141°; C5-C7-O8-C9 -72°; hydrogen bond O6-H···O8 2.11 Å | 2.2 |
| 3 | C1-C2-C3-C4 122°; C2-C3-C4-C5 -84°; C4-C5-O6-H16 168°; C4-C5-C7-O8 -143°; C5-C7-O8-C9 72°; hydrogen bond O6-H···O8 2.10 Å | 2.7 |
| 4 | C1-C2-C3-C4 123°; C2-C3-C4-C5 -99°; C4-C5-O6-H16 167°; C4-C5-C7-O8 -141°; C5-C7-O8-C9 72°; hydrogen bond O6-H···O8 2.11 Å | 3.2 |
| 5 | C1-C2-C3-C4 9°; C2-C3-C4-C5 -93°; C4-C5-O6-H16 -163°; C4-C5-C7-O8 146°; C5-C7-O8-C9 176°; hydrogen bond O6-H···O8 2.01 Å | 3.7 |